**Conformers (calculated, gas phase, atoms numbered as in the SMILES, hydrogens last, from a machine-learned potential, ±0.004 eV)**

O=C(O)c1cncc(C(=O)O)c1:

{"conformer": "1", "shape": "O1-C2-O3-H13 0°; O1-C2-C4-C5 180°; C7-C8-C9-O10 0°; C8-C9-O11-H16 180°", "energy_above_the_lowest_ev": 0.000}
{"conformer": "2", "shape": "O1-C2-O3-H13 0°; O1-C2-C4-C5 180°; C7-C8-C9-O10 180°; C8-C9-O11-H16 180°", "energy_above_the_lowest_ev": 0.003}
{"conformer": "3", "shape": "O1-C2-O3-H13 0°; O1-C2-C4-C5 1°; C7-C8-C9-O10 0°; C8-C9-O11-H16 180°", "energy_above_the_lowest_ev": 0.007}
{"conformer": "4", "shape": "O1-C2-O3-H13 0°; O1-C2-C4-C5 180°; C7-C8-C9-O10 -16°; C8-C9-O11-H16 -5°", "energy_above_the_lowest_ev": 0.276}
{"conformer": "5", "shape": "O1-C2-O3-H13 0°; O1-C2-C4-C5 1°; C7-C8-C9-O10 19°; C8-C9-O11-H16 7°", "energy_above_the_lowest_ev": 0.300}

O=C1C[C@@H](C(F)(F)F)CN1c1ccccc1:

{"conformer": "1", "shape": "C3-C4-C5-F6 56°; C9-N10-C11-C12 -170°", "energy_above_the_lowest_ev": 0.000}
{"conformer": "2", "shape": "C3-C4-C5-F6 57°; C9-N10-C11-C12 -9°", "energy_above_the_lowest_ev": 0.019}

CC(C)[C@@H]1C[C@@H]1/C=C/[N+](=O)[O-]:

{"conformer": "1", "shape": "C1-C2-C4-C5 -87°; C5-C6-C7-C8 147°; C7-C8-N9-O10 180°", "energy_above_the_lowest_ev": 0.000}
{"conformer": "2", "shape": "C1-C2-C4-C5 -83°; C5-C6-C7-C8 7°; C7-C8-N9-O10 1°", "energy_above_the_lowest_ev": 0.061}
{"conformer": "3", "shape": "C1-C2-C4-C5 146°; C5-C6-C7-C8 154°; C7-C8-N9-O10 0°", "energy_above_the_lowest_ev": 0.145}
{"conformer": "4", "shape": "C1-C2-C4-C5 -3°; C5-C6-C7-C8 147°; C7-C8-N9-O10 -1°", "energy_above_the_lowest_ev": 0.145}
{"conformer": "5", "shape": "C1-C2-C4-C5 146°; C5-C6-C7-C8 25°; C7-C8-N9-O10 -177°", "energy_above_the_lowest_ev": 0.220}